# Bond dissociation enthalpies (calculated, gas phase, 298.15 K, some bonds left out, ±0.02 eV)

## CC(O)=CN(C)C

| bond | radicals formed | bond dissociation enthalpy (eV) |
| --- | --- | --- |
| C-O | C[C]=CN(C)C + hydroxyl radical, [OH] | 4.801 |
| C-C | methyl radical, [CH3] + CN(C)C=[C]O | 4.637 |
| C-H | CC(O)=[C]N(C)C + hydrogen atom, [H] | 4.625 |
| C-N | [CH]=C(C)O + C[N]C | 4.174 |
| C-H | [CH2]N(C)C=C(C)O + hydrogen atom, [H] | 4.017 |
| C-H | [CH2]C(O)=CN(C)C + hydrogen atom, [H] | 3.908 |
| O-H | CC([O])=CN(C)C + hydrogen atom, [H] | 3.165 |
| C-N | C[N]C=C(C)O + methyl radical, [CH3] | 2.561 |

## CC(O)=COC(F)(F)F

| bond | radicals formed | bond dissociation enthalpy (eV) |
| --- | --- | --- |
| C-F | CC(O)=CO[C](F)F + fluorine atom, [F] | 5.558 |
| C-H | CC(O)=[C]OC(F)(F)F + hydrogen atom, [H] | 5.025 |
| C-O | C[C]=COC(F)(F)F + hydroxyl radical, [OH] | 4.867 |
| C-O | [CH]=C(C)O + [O]C(F)(F)F | 4.819 |
| C-C | methyl radical, [CH3] + O[C]=COC(F)(F)F | 4.697 |
| C-H | [CH2]C(O)=COC(F)(F)F + hydrogen atom, [H] | 3.909 |
| O-H | CC([O])=COC(F)(F)F + hydrogen atom, [H] | 3.572 |
| C-O | CC(O)=C[O] + F[C](F)F | 2.940 |

## CC(O)=C[SiH3]

| bond | radicals formed | bond dissociation enthalpy (eV) |
| --- | --- | --- |
| C-O | C[C]=C[SiH3] + hydroxyl radical, [OH] | 4.755 |
| C-C | methyl radical, [CH3] + O[C]=C[SiH3] | 4.407 |
| C-Si | [CH]=C(C)O + [SiH3] | 4.403 |
| C-H | [CH2]C(O)=C[SiH3] + hydrogen atom, [H] | 3.927 |
| Si-H | CC(O)=C[SiH2] + hydrogen atom, [H] | 3.887 |

## CC(O)=C[Si](C)(C)C

| bond | radicals formed | bond dissociation enthalpy (eV) |
| --- | --- | --- |
| C-O | C[C]=C[Si](C)(C)C + hydroxyl radical, [OH] | 4.682 |
| C-Si | [CH]=C(C)O + C[Si](C)C | 4.548 |
| C-H | CC(O)=[C][Si](C)(C)C + hydrogen atom, [H] | 4.495 |
| C-H | [CH2][Si](C)(C)C=C(C)O + hydrogen atom, [H] | 4.306 |
| C-Si | CC(O)=C[Si](C)C + methyl radical, [CH3] | 3.934 |
| C-H | [CH2]C(O)=C[Si](C)(C)C + hydrogen atom, [H] | 3.851 |
| O-H | CC([O])=C[Si](C)(C)C + hydrogen atom, [H] | 3.602 |

## CC(O)=Cc1ccc(C)cc1

| bond | radicals formed | bond dissociation enthalpy (eV) |
| --- | --- | --- |
| C-C | [CH]=C(C)O + Cc1cc[c]cc1 | 5.142 |
| C-H | CC(O)=Cc1c[c]c(C)cc1 + hydrogen atom, [H] | 4.866 |
| C-O | C[C]=Cc1ccc(C)cc1 + hydroxyl radical, [OH] | 4.741 |
| C-H | CC(O)=Cc1[c]cc(C)cc1 + hydrogen atom, [H] | 4.706 |
| C-H | CC(O)=[C]c1ccc(C)cc1 + hydrogen atom, [H] | 4.599 |
| C-C | methyl radical, [CH3] + Cc1ccc(C=[C]O)cc1 | 4.488 |
| C-C | CC(O)=Cc1cc[c]cc1 + methyl radical, [CH3] | 4.487 |
| C-H | [CH2]c1ccc(C=C(C)O)cc1 + hydrogen atom, [H] | 3.929 |
| C-H | [CH2]C(O)=Cc1ccc(C)cc1 + hydrogen atom, [H] | 3.724 |
| O-H | CC([O])=Cc1ccc(C)cc1 + hydrogen atom, [H] | 3.303 |

## CC(O)=Cc1ccc([N+](=O)[O-])cc1

| bond | radicals formed | bond dissociation enthalpy (eV) |
| --- | --- | --- |
| C-C | [CH]=C(C)O + O=[N+]([O-])c1cc[c]cc1 | 5.169 |
| C-H | CC(O)=Cc1c[c]c([N+](=O)[O-])cc1 + hydrogen atom, [H] | 5.001 |
| C-H | CC(O)=Cc1[c]cc([N+](=O)[O-])cc1 + hydrogen atom, [H] | 4.927 |
| C-O | C[C]=Cc1ccc([N+](=O)[O-])cc1 + hydroxyl radical, [OH] | 4.719 |
| C-H | CC(O)=[C]c1ccc([N+](=O)[O-])cc1 + hydrogen atom, [H] | 4.594 |
| C-C | methyl radical, [CH3] + O=[N+]([O-])c1ccc(C=[C]O)cc1 | 4.445 |
| C-H | [CH2]C(O)=Cc1ccc([N+](=O)[O-])cc1 + hydrogen atom, [H] | 3.692 |
| O-H | CC([O])=Cc1ccc([N+](=O)[O-])cc1 + hydrogen atom, [H] | 3.356 |
| C-N | CC(O)=Cc1cc[c]cc1 + O=[N+][O-] | 3.214 |

## CC(O)=Cc1cccs1

| bond | radicals formed | bond dissociation enthalpy (eV) |
| --- | --- | --- |
| C-C | [CH]=C(C)O + [c]1cccs1 | 5.399 |
| C-H | CC(O)=Cc1cc[c]s1 + hydrogen atom, [H] | 5.091 |
| C-H | CC(O)=Cc1c[c]cs1 + hydrogen atom, [H] | 5.000 |
| C-H | CC(O)=Cc1[c]ccs1 + hydrogen atom, [H] | 4.897 |
| C-O | C[C]=Cc1cccs1 + hydroxyl radical, [OH] | 4.771 |
| C-H | CC(O)=[C]c1cccs1 + hydrogen atom, [H] | 4.516 |
| C-C | methyl radical, [CH3] + O[C]=Cc1cccs1 | 4.510 |
| C-H | [CH2]C(O)=Cc1cccs1 + hydrogen atom, [H] | 3.663 |
| O-H | CC([O])=Cc1cccs1 + hydrogen atom, [H] | 3.147 |

## CC=C(O)CCCO

| bond | radicals formed | bond dissociation enthalpy (eV) |
| --- | --- | --- |
| C-H | C[C]=C(O)CCCO + hydrogen atom, [H] | 4.798 |
| C-O | CC=[C]CCCO + hydroxyl radical, [OH] | 4.789 |
| O-H | CC=C(O)CCC[O] + hydrogen atom, [H] | 4.617 |
| C-C | CC=[C]O + [CH2]CCO | 4.498 |
| C-C | methyl radical, [CH3] + [CH]=C(O)CCCO | 4.488 |
| C-H | CC=C(O)C[CH]CO + hydrogen atom, [H] | 4.298 |
| C-H | CC=C(O)CC[CH]O + hydrogen atom, [H] | 4.176 |
| C-O | [CH2]CCC(O)=CC + hydroxyl radical, [OH] | 4.167 |
| C-C | [CH2]CC(O)=CC + [CH2]O | 3.845 |
| C-H | [CH2]C=C(O)CCCO + hydrogen atom, [H] | 3.729 |
| C-H | CC=C(O)[CH]CCO + hydrogen atom, [H] | 3.691 |
| O-H | CC=C([O])CCCO + hydrogen atom, [H] | 3.561 |
| C-C | [CH2]C(O)=CC + [CH2]CO | 3.377 |